**Calculated enthalpies of homolysis (isolated molecules, 298.15 K, some bonds left out, from a machine-learned potential, ±2 kJ/mol)**

COC(=O)C1CN(Cc2ccccc2)CCO1:

| bond | radicals formed | enthalpy of homolysis (kJ/mol) |
| --- | --- | --- |
| C-N | COC(=O)C1C[N]CCO1 + [CH2]c1ccccc1 (benzyl radical) | 296.2 |
| C-H | COC(=O)C1CN([CH]c2ccccc2)CCO1 + [H] (hydrogen atom) | 355.9 |
| C-O | [CH3] (methyl radical) + [O]C(=O)C1CN(Cc2ccccc2)CCO1 | 368.1 |
| C-C | CO[C]=O + [CH]1CN(Cc2ccccc2)CCO1 | 374.8 |
| C-H | COC(=O)C1[CH]N(Cc2ccccc2)CCO1 + [H] (hydrogen atom) | 391.3 |
| C-H | COC(=O)C1CN(Cc2ccccc2)[CH]CO1 + [H] (hydrogen atom) | 393.3 |
| C-C | [CH2]N1CCOC(C(=O)OC)C1 + [c]1ccccc1 (phenyl radical) | 404.9 |
| C-H | COC(=O)C1CN(Cc2ccccc2)C[CH]O1 + [H] (hydrogen atom) | 410.3 |
| C-O | C[O] (methoxy radical) + O=[C]C1CN(Cc2ccccc2)CCO1 | 417.2 |
| C-H | [CH2]OC(=O)C1CN(Cc2ccccc2)CCO1 + [H] (hydrogen atom) | 418.7 |
| C-H | COC(=O)C1CN(Cc2c[c]ccc2)CCO1 + [H] (hydrogen atom) | 471.2 |
| C-H | COC(=O)C1CN(Cc2[c]cccc2)CCO1 + [H] (hydrogen atom) | 471.4 |
| C-H | COC(=O)C1CN(Cc2cc[c]cc2)CCO1 + [H] (hydrogen atom) | 472.0 |

COC(=O)C1CN(Cl)CCO1:

| bond | radicals formed | enthalpy of homolysis (kJ/mol) |
| --- | --- | --- |
| Cl-N | COC(=O)C1C[N]CCO1 + [Cl] (chlorine atom) | 245.3 |
| C-C | CO[C]=O + ClN1C[CH]OCC1 | 370.5 |
| C-O | [CH3] (methyl radical) + [O]C(=O)C1CN(Cl)CCO1 | 371.6 |
| C-H | COC(=O)C1CN(Cl)C[CH]O1 + [H] (hydrogen atom) | 410.1 |
| C-H | [CH2]OC(=O)C1CN(Cl)CCO1 + [H] (hydrogen atom) | 417.8 |
| C-O | C[O] (methoxy radical) + O=[C]C1CN(Cl)CCO1 | 417.9 |

COC(=O)C1CN(F)CCO1:

| bond | radicals formed | enthalpy of homolysis (kJ/mol) |
| --- | --- | --- |
| F-N | COC(=O)C1C[N]CCO1 + [F] (fluorine atom) | 294.8 |
| C-C | CO[C]=O + FN1C[CH]OCC1 | 366.2 |
| C-O | [CH3] (methyl radical) + [O]C(=O)C1CN(F)CCO1 | 370.6 |
| C-H | COC(=O)C1CN(F)C[CH]O1 + [H] (hydrogen atom) | 407.3 |
| C-O | C[O] (methoxy radical) + O=[C]C1CN(F)CCO1 | 416.5 |
| C-H | [CH2]OC(=O)C1CN(F)CCO1 + [H] (hydrogen atom) | 417.5 |

COC(=O)C1CN(O)CCO1:

| bond | radicals formed | enthalpy of homolysis (kJ/mol) |
| --- | --- | --- |
| N-O | COC(=O)C1C[N]CCO1 + [OH] (hydroxyl radical) | 261.0 |
| O-H | COC(=O)C1CN([O])CCO1 + [H] (hydrogen atom) | 316.9 |
| C-C | CO[C]=O + ON1C[CH]OCC1 | 366.7 |
| C-O | [CH3] (methyl radical) + [O]C(=O)C1CN(O)CCO1 | 367.9 |
| C-H | COC(=O)C1CN(O)[CH]CO1 + [H] (hydrogen atom) | 403.7 |
| C-H | COC(=O)C1[CH]N(O)CCO1 + [H] (hydrogen atom) | 404.0 |
| C-H | COC(=O)C1CN(O)C[CH]O1 + [H] (hydrogen atom) | 407.6 |
| C-O | C[O] (methoxy radical) + O=[C]C1CN(O)CCO1 | 412.4 |
| C-H | [CH2]OC(=O)C1CN(O)CCO1 + [H] (hydrogen atom) | 415.8 |

COC(=O)C1CN(OC(C)=O)CCO1:

| bond | radicals formed | enthalpy of homolysis (kJ/mol) |
| --- | --- | --- |
| N-O | COC(=O)C1C[N]CCO1 + CC([O])=O | 229.3 |
| C-O | COC(=O)C1CN([O])CCO1 + C[C]=O (acetyl radical) | 285.4 |
| C-C | CO[C]=O + CC(=O)ON1C[CH]OCC1 | 372.0 |
| C-O | [CH3] (methyl radical) + CC(=O)ON1CCOC(C([O])=O)C1 | 373.1 |
| C-C | COC(=O)C1CN(O[C]=O)CCO1 + [CH3] (methyl radical) | 386.0 |
| C-H | COC(=O)C1CN(OC(C)=O)[CH]CO1 + [H] (hydrogen atom) | 406.2 |
| C-H | COC(=O)C1[CH]N(OC(C)=O)CCO1 + [H] (hydrogen atom) | 406.8 |
| C-H | COC(=O)C1CN(OC(C)=O)C[CH]O1 + [H] (hydrogen atom) | 410.2 |
| C-H | [CH2]C(=O)ON1CCOC(C(=O)OC)C1 + [H] (hydrogen atom) | 412.2 |
| C-H | [CH2]OC(=O)C1CN(OC(C)=O)CCO1 + [H] (hydrogen atom) | 418.9 |
| C-O | C[O] (methoxy radical) + CC(=O)ON1CCOC([C]=O)C1 | 420.1 |

COC(=O)C1CN(SC)CCO1:

| bond | radicals formed | enthalpy of homolysis (kJ/mol) |
| --- | --- | --- |
| C-S | COC(=O)C1CN([S])CCO1 + [CH3] (methyl radical) | 242.9 |
| N-S | COC(=O)C1C[N]CCO1 + C[S] | 257.3 |
| C-O | [CH3] (methyl radical) + CSN1CCOC(C([O])=O)C1 | 366.9 |
| C-C | CO[C]=O + CSN1C[CH]OCC1 | 369.8 |
| C-H | COC(=O)C1CN(SC)[CH]CO1 + [H] (hydrogen atom) | 392.9 |
| C-H | COC(=O)C1[CH]N(SC)CCO1 + [H] (hydrogen atom) | 393.2 |
| C-H | [CH2]SN1CCOC(C(=O)OC)C1 + [H] (hydrogen atom) | 395.2 |
| C-O | C[O] (methoxy radical) + CSN1CCOC([C]=O)C1 | 413.4 |
| C-H | COC(=O)C1CN(SC)C[CH]O1 + [H] (hydrogen atom) | 414.6 |
| C-H | [CH2]OC(=O)C1CN(SC)CCO1 + [H] (hydrogen atom) | 421.5 |

COC(=O)C1CN([N+](=O)[O-])CCO1:

| bond | radicals formed | enthalpy of homolysis (kJ/mol) |
| --- | --- | --- |
| N-N | COC(=O)C1C[N]CCO1 + O=[N+][O-] | 197.6 |
| C-C | CO[C]=O + O=[N+]([O-])N1C[CH]OCC1 | 369.0 |
| C-H | COC(=O)[C]1CN([N+](=O)[O-])CCO1 + [H] (hydrogen atom) | 372.5 |
| C-O | [CH3] (methyl radical) + [O]C(=O)C1CN([N+](=O)[O-])CCO1 | 373.7 |
| C-H | COC(=O)C1[CH]N([N+](=O)[O-])CCO1 + [H] (hydrogen atom) | 393.4 |
| C-H | COC(=O)C1CN([N+](=O)[O-])[CH]CO1 + [H] (hydrogen atom) | 398.4 |
| C-H | COC(=O)C1CN([N+](=O)[O-])C[CH]O1 + [H] (hydrogen atom) | 412.4 |
| C-O | C[O] (methoxy radical) + O=[C]C1CN([N+](=O)[O-])CCO1 | 419.6 |

COC(=O)C1CN(c2ccccc2)CCO1:

| bond | radicals formed | enthalpy of homolysis (kJ/mol) |
| --- | --- | --- |
| C-H | COC(=O)[C]1CN(c2ccccc2)CCO1 + [H] (hydrogen atom) | 369.6 |
| C-C | CO[C]=O + [CH]1CN(c2ccccc2)CCO1 | 373.6 |
| C-H | COC(=O)C1[CH]N(c2ccccc2)CCO1 + [H] (hydrogen atom) | 388.0 |
| C-H | COC(=O)C1CN(c2ccccc2)[CH]CO1 + [H] (hydrogen atom) | 391.8 |
| C-N | COC(=O)C1C[N]CCO1 + [c]1ccccc1 (phenyl radical) | 401.9 |
| C-H | COC(=O)C1CN(c2ccccc2)C[CH]O1 + [H] (hydrogen atom) | 407.5 |
| C-O | C[O] (methoxy radical) + O=[C]C1CN(c2ccccc2)CCO1 | 415.3 |
| C-H | [CH2]OC(=O)C1CN(c2ccccc2)CCO1 + [H] (hydrogen atom) | 417.0 |
| C-H | COC(=O)C1CN(c2[c]cccc2)CCO1 + [H] (hydrogen atom) | 468.0 |
| C-H | COC(=O)C1CN(c2c[c]ccc2)CCO1 + [H] (hydrogen atom) | 469.7 |
| C-H | COC(=O)C1CN(c2cc[c]cc2)CCO1 + [H] (hydrogen atom) | 474.9 |